Reaction energies, calculated (gas phase, 298.15 K, ±0.03 eV)

| reaction | type | reaction enthalpy (eV) |
| --- | --- | --- |
| ONc1c[nH]nc1SCc1ccccc1 + hydrogen peroxide, OO = O=S(Cc1ccccc1)c1n[nH]cc1NO + water, O | oxidation of the sulfur atom with hydrogen peroxide | -2.165 |
| C=Cc1ccc(OC)[nH]1 + methane, C = ethylene, C=C + COc1ccc(C)[nH]1 | exchange of groups with methane | 0.400 |
| O=C(NCF)NCBr + chlorine, ClCl = O=C(NCF)NC(Cl)Br + hydrogen chloride, Cl | chlorination of a saturated carbon | -1.083 |
| O=C(O)CC(=O)OP(=O)(O)O + chlorine, ClCl = O=C(O)C(Cl)C(=O)OP(=O)(O)O + hydrogen chloride, Cl | chlorination of a saturated carbon | -0.814 |